Relaxed molecules, computed positions (bohr). Atoms in no particular order

31
C13H18
H -1.844 -2.731 -0.084
C -4.122 -4.207 -4.506
H -6.744 -3.427 -0.051
H -7.259 -0.157 -0.428
C 1.985 3.276 1.636
H -4.773 -0.223 -4.414
H 7.943 -0.434 6.623
H -2.682 2.835 -4.378
C -6.920 -1.915 -1.442
C -1.290 3.174 -2.909
H -8.564 -2.321 -2.616
C -0.840 0.866 -1.310
H 0.462 3.787 -3.800
H 2.324 -2.917 0.158
C -4.527 -1.747 -3.050
C -2.285 -1.217 -1.399
H 0.935 4.978 1.217
C 1.315 0.998 0.478
H -1.972 4.745 -1.762
H 7.141 2.727 7.317
H -5.765 -4.648 -5.671
H -3.834 -5.777 -3.199
H 9.250 2.050 4.839
H 5.798 -2.703 3.221
C 3.958 3.393 3.362
C 2.744 -1.141 1.078
C 4.721 -1.014 2.798
C 5.363 1.253 3.977
H 4.410 5.180 4.252
H -2.470 -4.086 -5.730
C 7.539 1.404 5.792

SMILES: C/C(=C\C(C)C)c1ccc(C)cc1

---

17
C6H8FNO
H -1.313 2.854 -5.938
H -0.525 -0.930 6.098
F 0.863 -0.178 -6.731
H 2.752 -1.100 5.356
H -0.524 -3.133 -1.967
C -0.526 0.854 -2.594
C -0.058 2.778 -0.928
H -2.792 -0.158 -5.786
C 0.357 1.705 1.513
C 0.131 -0.863 1.207
H 0.758 2.694 3.241
C -1.093 0.908 -5.316
C 0.963 -2.118 5.308
H -0.031 4.757 -1.398
O 0.354 -2.835 2.796
H 1.113 -3.855 6.383
N -0.433 -1.382 -1.244

SMILES: COc1ccc(CF)[nH]1